Distorted molecules, calculated positions (bohr) and forces (hartree/bohr, ±0.00018). Atoms in the order of the SMILES, hydrogens last

O=[N+]([O-])BCc1cccs1:

Energy above the relaxed shape: 0.0083 hartree

Positions:
O1 -2.128 7.195 -3.824
N2 -1.516 5.076 -3.287
O3 -3.023 3.085 -3.305
B4 -0.005 2.713 -2.431
C5 0.445 2.262 0.411
C6 0.229 -0.464 1.069
C7 2.107 -2.167 1.749
C8 1.215 -4.648 2.141
C9 -1.375 -4.789 1.696
S10 -2.678 -1.972 0.975
H11 1.202 1.763 -4.104
H12 2.405 2.858 0.861
H13 -0.865 3.424 1.559
H14 3.969 -1.684 1.943
H15 2.352 -6.162 2.646
H16 -2.530 -6.486 1.952

Forces:
O1 0.0075 -0.0220 0.0057
N2 -0.0196 0.0013 -0.0043
O3 0.0176 0.0182 0.0022
B4 -0.0057 -0.0020 -0.0247
C5 0.0081 0.0126 0.0175
C6 0.0040 -0.0168 0.0076
C7 -0.0492 0.0033 -0.0095
C8 -0.0444 0.0270 -0.0171
C9 0.0162 -0.0270 0.0156
S10 0.0062 0.0079 -0.0049
H11 -0.0023 0.0042 0.0064
H12 -0.0100 -0.0009 -0.0005
H13 0.0075 -0.0054 -0.0031
H14 0.0436 0.0148 0.0037
H15 0.0167 -0.0260 0.0085
H16 0.0037 0.0107 -0.0032

CC(=O)N[C@@H](O)/C=C/Cc1ccccc1:

Energy above the relaxed shape: 0.0198 hartree

Positions:
C1 4.141 -1.141 7.941
C2 2.836 1.005 6.609
O3 2.441 3.052 7.596
N4 2.110 0.651 4.196
C5 1.004 2.747 2.682
O6 2.638 4.735 2.599
C7 0.138 1.857 0.239
C8 0.977 2.808 -1.858
C9 0.145 1.951 -4.477
C10 -1.487 -0.319 -4.468
C11 -4.135 -0.001 -4.322
C12 -5.708 -2.128 -4.229
C13 -4.705 -4.503 -4.369
C14 -2.125 -4.823 -4.675
C15 -0.542 -2.744 -4.666
H16 4.357 -2.768 6.718
H17 2.946 -1.692 9.574
H18 5.918 -0.513 8.646
H19 2.745 -0.816 3.218
H20 -0.713 3.381 3.886
H21 2.924 5.293 4.219
H22 -1.091 0.212 0.182
H23 2.218 4.417 -1.804
H24 1.905 1.512 -5.582
H25 -0.723 3.552 -5.391
H26 -4.910 1.820 -4.184
H27 -7.713 -1.807 -4.038
H28 -5.813 -6.072 -4.336
H29 -1.253 -6.691 -4.742
H30 1.453 -3.015 -4.867

Forces:
C1 -0.0262 -0.0070 0.0049
C2 0.0009 0.0100 -0.0042
O3 0.0008 0.0053 0.0128
N4 -0.0103 0.0008 -0.0205
C5 -0.0337 0.0009 0.0773
O6 0.0103 0.0029 -0.0638
C7 -0.0051 -0.0283 0.0099
C8 0.0021 0.0140 -0.0464
C9 0.0373 -0.0031 0.0052
C10 -0.0328 0.0091 -0.0068
C11 0.0200 -0.0340 0.0036
C12 -0.0029 0.0299 0.0009
C13 0.0315 0.0165 -0.0070
C14 0.0098 -0.0069 0.0088
C15 0.0030 -0.0005 -0.0024
H16 0.0026 -0.0026 -0.0007
H17 0.0081 0.0035 -0.0097
H18 0.0132 0.0045 0.0043
H19 0.0048 -0.0125 -0.0041
H20 0.0209 -0.0120 -0.0181
H21 0.0049 0.0122 0.0479
H22 -0.0011 0.0037 0.0053
H23 0.0045 0.0029 0.0004
H24 -0.0136 0.0058 0.0079
H25 -0.0062 0.0042 -0.0057
H26 -0.0086 0.0217 0.0006
H27 -0.0021 -0.0038 -0.0003
H28 -0.0335 -0.0410 0.0022
H29 -0.0072 0.0045 -0.0026
H30 0.0088 -0.0007 0.0000

CC/C=C/C=C\C=C\CCO:

Energy above the relaxed shape: 0.0150 hartree

Positions:
C1 -6.679 -4.271 -5.614
C2 -4.114 -4.874 -4.505
C3 -2.315 -2.746 -4.778
C4 -1.187 -1.388 -2.890
C5 0.479 0.696 -3.292
C6 1.672 2.123 -1.501
C7 1.251 1.830 1.233
C8 2.483 3.292 2.938
C9 2.220 2.954 5.728
C10 4.775 2.395 7.003
O11 6.330 4.609 6.584
H12 -7.566 -2.651 -4.699
H13 -7.986 -5.888 -5.383
H14 -6.551 -3.764 -7.572
H15 -4.229 -5.221 -2.452
H16 -3.308 -6.561 -5.337
H17 -1.857 -2.119 -6.714
H18 -1.691 -1.936 -0.984
H19 0.814 1.148 -5.154
H20 2.777 3.649 -2.079
H21 0.032 0.276 1.861
H22 3.756 4.703 2.274
H23 0.996 1.462 6.116
H24 1.448 4.668 6.543
H25 5.590 0.835 6.163
H26 4.466 2.070 8.982
H27 7.996 4.260 7.376

Forces:
C1 -0.0160 -0.0081 0.0110
C2 0.0052 0.0060 0.0233
C3 0.0236 0.0293 -0.0057
C4 -0.0253 -0.0263 -0.0069
C5 0.0093 0.0067 0.0400
C6 -0.0396 -0.0323 0.0153
C7 0.0150 0.0017 -0.0052
C8 -0.0166 -0.0216 -0.0041
C9 0.0316 0.0212 -0.0059
C10 -0.0228 0.0517 -0.0041
O11 0.0225 -0.0177 0.0188
H12 0.0031 -0.0010 0.0037
H13 0.0067 0.0079 -0.0043
H14 0.0017 -0.0019 -0.0129
H15 -0.0053 -0.0035 -0.0070
H16 -0.0002 -0.0048 -0.0047
H17 -0.0030 -0.0053 0.0065
H18 0.0027 0.0006 0.0030
H19 0.0085 0.0096 -0.0414
H20 0.0190 0.0212 -0.0087
H21 0.0040 0.0091 -0.0008
H22 0.0071 0.0099 -0.0031
H23 -0.0235 -0.0263 0.0068
H24 -0.0008 0.0036 0.0048
H25 0.0189 -0.0356 -0.0171
H26 0.0009 -0.0011 0.0122
H27 -0.0270 0.0071 -0.0137